Computed tautomeric equilibria (isolated molecules, 298.15 K, ±1.5 kJ/mol)

tautomer A: tautomer B | ΔH (A to B) (kJ/mol) | ΔG (A to B) (kJ/mol) | B at equilibrium (%)
OC=C1CCC(O)CC1: O=CC1CCC(O)CC1 | -33 | -34 | >99
CC1CCCCC1=CO: CC1CCCCC1C=O | -35 | -38 | >99
NCC(O)=NCS: NCC(=O)NCS | -58 | -60 | >99
NC=C(O)NCS: NCC(=O)NCS | -105 | -105 | >99
N=CC(O)NCS: NCC(=O)NCS | -98 | -100 | >99
OC(C=CCCl)=CF: O=C(C=CCCl)CF | -28 | -30 | >99
CN(C)C=C(O)O: CN(C)CC(=O)O | -90 | -87 | >99
OB(O)c1nc[nH]n1: OB(O)c1ncn[nH]1 | -42 | -41 | >99
OB(O)c1nnc[nH]1: OB(O)c1ncn[nH]1 | -20 | -20 | >99
C=CCCC(C)=O: C=CCC=C(C)O | 41 | 44 | <1
C=CCCC(=C)O: C=CCC=C(C)O | -9 | -8 | 96
C1=C2CCCN=C2SN1: c1nsc2c1CCCN2 | -68 | -67 | >99
C1=NSC2=NCCCC12: c1nsc2c1CCCN2 | -66 | -65 | >99